Electron affinities of radicals (calculated, isolated molecules, 298.15 K, ±2 kJ/mol)

radical,anion,electron affinity (kJ/mol)
CN(C)[C](NC(=O)c1ccccc1)C(N)=O,CN(C)[C-](NC(=O)c1ccccc1)C(N)=O,155
CN(C)C([N]C(=O)c1ccccc1)C(N)=O,CN(C)C([N-]C(=O)c1ccccc1)C(N)=O,331
CN(C)C(NC(=O)c1ccccc1)C([NH])=O,CN(C)C(NC(=O)c1ccccc1)C([NH-])=O,332
CCc1cccc(C(=O)OC[S])c1,CCc1cccc(C(=O)OC[S-])c1,241
[C]#CCNS(=O)(=O)CO,[C-]#CCNS(=O)(=O)CO,408
C#CC[N]S(=O)(=O)CO,C#CC[N-]S(=O)(=O)CO,335
C#CCNS(=O)(=O)[CH]O,C#CCNS(=O)(=O)[CH-]O,173
C#CCNS(=O)(=O)C[O],C#CCNS(=O)(=O)C[O-],325
N#C[C]1NCCCC1C#CC(=O)O,N#C[C-]1NCCCC1C#CC(=O)O,171
N#CC1[N]CCCC1C#CC(=O)O,N#CC1[N-]CCCC1C#CC(=O)O,217
N#CC1NCCCC1C#CC([O])=O,N#CC1NCCCC1C#CC(=O)[O-],394